Distorted molecules: calculated positions (Å), relaxed positions (Å), forces (kcal/mol/Å, ±0.2) and work on the way back, half of force times distance (kcal/mol); atoms in the order of the SMILES, hydrogens last

**O=P(O)(O)Oc1ccccn1**

atom  x (Å)   y (Å)   z (Å)   x0 (Å)  y0 (Å)  z0 (Å)  Fx (kcal/mol/Å)  Fy (kcal/mol/Å)  Fz (kcal/mol/Å)  work (kcal/mol)
O1    2.423   1.050   -2.788  2.452   1.047   -2.815  -6.7             -29.3            6.0              -0.1
P2    1.592   0.100   -2.043  1.616   0.182   -2.013  68.2             84.0             49.4             5.0
O3    2.360   -1.037  -1.223  2.377   -0.994  -1.272  -18.6            0.9              -16.3            0.3
O4    0.462   -0.542  -2.767  0.426   -0.527  -2.717  -101.7           -49.9            19.1             1.9
O5    0.995   1.007   -0.761  0.947   1.009   -0.793  -35.1            -38.4            -16.4            1.1
C6    -0.028  0.483   0.038   0.020   0.510   0.067   102.6            105.0            52.7             4.6
C7    -0.085  1.143   1.322   -0.151  1.184   1.276   -49.9            2.9              -4.9             1.8
C8    -1.103  0.728   2.175   -1.105  0.701   2.148   23.8             -33.7            -58.6            1.2
C9    -1.830  -0.436  1.700   -1.848  -0.427  1.794   -70.7            91.6             249.9            12.8
C10   -1.548  -0.976  0.622   -1.600  -1.016  0.572   -41.7            -135.0           -137.9           7.2
N11   -0.681  -0.524  -0.240  -0.679  -0.554  -0.290  2.7              -54.5            -91.2            3.1
H12   3.279   -0.802  -1.247  3.318   -0.807  -1.215  17.9             0.3              3.4              0.4
H13   -0.293  -0.838  -2.056  -0.209  -0.827  -2.026  46.1             17.0             -35.0            1.5
H14   0.384   2.093   1.452   0.456   2.049   1.493   16.8             2.4              3.3              0.6
H15   -1.282  1.163   3.120   -1.272  1.193   3.095   -5.4             10.0             16.4             -0.1
H16   -2.630  -0.828  2.475   -2.600  -0.834  2.452   37.2             12.2             -47.8            1.1
H17   -2.135  -1.857  0.273   -2.148  -1.889  0.247   14.5             14.4             7.8              -0.4

Sum of the work: 42.0 kcal/mol. Energy above the relaxed shape: 40.4 kcal/mol

**C=C[C@@H](CC(=O)O)[S@](C)=O**

atom  x (Å)   y (Å)   z (Å)   x0 (Å)  y0 (Å)  z0 (Å)  Fx (kcal/mol/Å)  Fy (kcal/mol/Å)  Fz (kcal/mol/Å)  work (kcal/mol)
C1    -2.531  0.012   -1.180  -2.515  -0.033  -1.182  21.7             -8.0             -10.8            0.4
C2    -1.472  0.176   -0.360  -1.481  0.169   -0.365  -20.5            -3.9             -1.9             0.1
C3    -0.083  0.398   -0.873  -0.096  0.421   -0.860  -13.0            2.1              -6.1             0.1
C4    0.644   1.480   -0.134  0.666   1.522   -0.114  27.8             29.9             16.0             1.1
C5    0.828   1.245   1.372   0.854   1.253   1.369   12.7             -9.1             -14.2            0.2
O6    0.073   1.651   2.208   0.087   1.654   2.206   -7.0             4.0              4.0              0.0
O7    1.913   0.532   1.698   1.926   0.524   1.696   13.9             -12.1            -20.6            0.2
S8    0.926   -1.148  -0.915  0.900   -1.139  -0.924  -22.5            -8.5             -5.6             0.3
C9    0.284   -2.019  0.558   0.313   -1.989  0.546   56.5             28.7             21.2             1.1
O10   2.320   -0.708  -0.649  2.317   -0.732  -0.645  12.9             0.2              8.2              0.0
H11   -3.511  -0.205  -0.779  -3.507  -0.216  -0.795  -0.9             4.1              -1.8             0.0
H12   -2.389  -0.019  -2.285  -2.395  -0.011  -2.256  -5.3             3.2              23.5             0.4
H13   -1.641  0.177   0.731   -1.621  0.161   0.710   6.5              0.2              -15.3            0.2
H14   -0.129  0.723   -1.923  -0.137  0.703   -1.913  -0.8             -8.4             4.6              0.1
H15   1.642   1.676   -0.590  1.634   1.665   -0.590  -15.4            -7.6             6.9              0.1
H16   0.100   2.428   -0.189  0.084   2.437   -0.203  -4.6             -6.2             -5.3             0.0
H17   2.340   0.141   0.858   2.322   0.144   0.880   -15.9            12.5             23.6             0.4
H18   0.946   -2.890  0.639   0.954   -2.865  0.625   -4.8             5.4              1.5              0.0
H19   -0.701  -2.313  0.413   -0.716  -2.296  0.382   -40.1            -10.9            -10.1            0.4
H20   0.387   -1.369  1.464   0.413   -1.374  1.436   -1.3             -15.6            -17.7            0.3

Sum of the work: 5.2 kcal/mol. Energy above the relaxed shape: 5.2 kcal/mol

**C[C@@H]1NC(=O)[C@@H]1S(C)(=O)=O**

atom  x (Å)   y (Å)   z (Å)   x0 (Å)  y0 (Å)  z0 (Å)  Fx (kcal/mol/Å)  Fy (kcal/mol/Å)  Fz (kcal/mol/Å)  work (kcal/mol)
C1    -1.082  1.999   0.109   -1.098  2.024   0.142   -17.6            38.4             56.0             1.5
C2    0.367   1.603   -0.134  0.306   1.525   -0.108  -55.3            -64.7            39.1             4.7
N3    0.662   1.236   -1.451  0.637   1.227   -1.511  18.9             3.1              -50.7            1.3
C4    1.031   -0.065  -1.301  0.996   -0.069  -1.318  2.1              -5.4             -33.7            0.3
O5    1.420   -0.901  -2.106  1.399   -0.946  -2.034  -11.3            20.3             34.1             0.9
C6    0.696   0.068   0.172   0.688   0.044   0.191   29.0             -22.5            63.3             0.8
S7    -0.618  -1.076  0.776   -0.591  -1.052  0.757   -7.8             25.8             -62.6            0.8
C8    0.211   -2.668  0.647   0.217   -2.612  0.632   -6.0             46.0             86.3             0.6
O9    -0.894  -0.718  2.132   -0.846  -0.753  2.135   -1.3             -9.0             4.9              0.1
O10   -1.672  -1.025  -0.250  -1.667  -1.029  -0.190  29.2             -10.2            37.9             1.2
H11   -1.308  2.146   1.314   -1.295  2.058   1.213   12.6             -16.7            -72.0            4.5
H12   -1.855  1.382   -0.389  -1.836  1.381   -0.328  17.1             0.0              12.9             0.6
H13   -1.206  3.018   -0.290  -1.196  3.034   -0.254  -0.3             -3.8             1.7              0.0
H14   1.045   2.227   0.381   1.035   2.197   0.344   18.7             19.8             6.5              -0.5
H15   0.617   1.796   -2.266  0.635   1.794   -2.343  2.0              9.4              -18.8            0.7
H16   1.567   -0.064  0.911   1.549   -0.087  0.843   -26.4            1.5              -26.6            1.1
H17   1.052   -2.662  1.354   1.041   -2.646  1.339   -8.5             -1.8             -3.7             0.1
H18   -0.518  -3.375  0.908   -0.535  -3.356  0.885   -22.7            -23.1            13.0             -0.2
H19   0.523   -2.829  -0.285  0.561   -2.734  -0.392  27.5             -6.9             -87.4            4.9

Sum of the work: 23.3 kcal/mol. Energy above the relaxed shape: 23.7 kcal/mol

**O=C(O)C/C=C/c1cccc(CCO)c1**

atom  x (Å)   y (Å)   z (Å)   x0 (Å)  y0 (Å)  z0 (Å)  Fx (kcal/mol/Å)  Fy (kcal/mol/Å)  Fz (kcal/mol/Å)  work (kcal/mol)
O1    0.125   0.564   4.490   0.125   0.564   4.490   -0.4             -0.2             0.1              0.0
C2    0.963   1.400   4.281   0.963   1.400   4.281   0.8              0.5              -0.2             0.0
O3    1.382   2.266   5.227   1.382   2.266   5.227   -0.2             -0.2             0.3              0.0
C4    1.701   1.608   2.984   1.701   1.608   2.984   0.0              -0.6             0.2              0.0
C5    1.026   0.942   1.830   1.026   0.942   1.830   0.7              0.7              1.1              0.0
C6    0.779   1.568   0.676   0.779   1.568   0.676   -0.8             -3.1             3.9              0.0
C7    0.133   0.989   -0.509  0.133   0.989   -0.509  17.1             45.7             -25.9            0.0
C8    0.236   1.810   -1.718  0.175   1.695   -1.713  -121.5           -229.7           5.2              16.9
C9    -0.420  1.180   -2.858  -0.420  1.180   -2.858  29.5             41.8             25.1             0.0
C10   -1.070  -0.048  -2.813  -1.070  -0.048  -2.813  5.4              6.0              7.4              0.0
C11   -1.134  -0.770  -1.618  -1.134  -0.770  -1.618  -0.5             -1.1             0.3              0.0
C12   -1.787  -2.123  -1.573  -1.787  -2.123  -1.573  -0.4             0.0              0.4              0.0
C13   -0.770  -3.241  -1.791  -0.770  -3.241  -1.791  -0.1             0.0              0.2              0.0
O14   -0.152  -3.167  -3.062  -0.152  -3.167  -3.062  0.0              0.0              0.1              0.0
C15   -0.531  -0.242  -0.480  -0.531  -0.242  -0.480  1.3              7.0              -8.8             0.0
H16   0.891   2.049   6.030   0.891   2.049   6.030   0.1              0.0              -0.2             0.0
H17   2.703   1.195   3.142   2.703   1.195   3.142   -0.1             0.1              0.2              0.0
H18   1.830   2.676   2.816   1.830   2.676   2.816   0.0              0.1              0.0              0.0
H19   0.741   -0.091  1.974   0.741   -0.091  1.974   0.0              -0.2             0.2              0.0
H20   1.090   2.604   0.572   1.090   2.604   0.572   -0.1             -0.6             0.6              0.0
H21   0.677   2.653   -1.748  0.677   2.653   -1.748  69.7             133.1            -4.9             0.0
H22   -0.381  1.737   -3.783  -0.381  1.737   -3.783  -2.7             -2.3             -5.1             0.0
H23   -1.543  -0.446  -3.701  -1.543  -0.446  -3.701  0.7              1.4              -0.1             0.0
H24   -2.555  -2.196  -2.344  -2.555  -2.196  -2.344  0.1              0.2              0.1              0.0
H25   -2.268  -2.275  -0.604  -2.268  -2.275  -0.604  0.3              0.1              -0.5             0.0
H26   -0.021  -3.216  -0.993  -0.021  -3.216  -0.993  -0.1             0.0              -0.2             0.0
H27   -1.268  -4.208  -1.757  -1.268  -4.208  -1.757  0.1              0.1              0.1              0.0
H28   0.287   -2.315  -3.123  0.287   -2.315  -3.123  0.2              0.1              -0.2             0.0
H29   -0.601  -0.792  0.449   -0.601  -0.792  0.449   0.8              1.3              0.7              0.0

Sum of the work: 16.9 kcal/mol. Energy above the relaxed shape: 15.8 kcal/mol

**CS/C=C\[C@@H](C=O)C(C)(C)C**

atom  x (Å)   y (Å)   z (Å)   x0 (Å)  y0 (Å)  z0 (Å)  Fx (kcal/mol/Å)  Fy (kcal/mol/Å)  Fz (kcal/mol/Å)  work (kcal/mol)
C1    -0.656  -3.373  -2.646  -0.675  -3.449  -2.567  -79.6            -84.8            177.1            11.0
S2    -0.593  -2.472  -0.904  -0.514  -2.440  -1.081  4.7              15.2             -97.8            9.1
C3    -0.719  -0.716  -1.905  -0.732  -0.855  -1.795  -161.2           -422.3           -191.2           19.9
C4    -0.353  0.109   -1.254  -0.204  0.278   -1.319  215.1            507.8            231.2            51.4
C5    0.728   0.320   -0.162  0.740   0.369   -0.163  -10.0            27.0             -15.8            0.6
C6    1.758   1.429   -0.499  1.882   1.305   -0.497  9.4              -17.1            -92.5            1.6
O7    1.617   2.335   -1.378  1.787   2.264   -1.226  19.4             -64.6            88.0             10.6
C8    0.190   0.753   1.200   0.064   0.826   1.172   -114.4           43.1             -56.3            9.6
C9    1.123   0.961   2.297   1.132   1.011   2.253   17.0             59.0             -6.0             1.7
C10   -0.849  -0.220  1.498   -0.908  -0.260  1.624   -13.7            0.1              172.1            11.2
C11   -0.691  2.062   0.906   -0.691  2.138   0.975   -123.4           -303.9           193.2            -4.9
H12   0.064   -3.457  -3.269  0.152   -3.273  -3.249  124.8            25.9             -90.9            7.0
H13   -1.581  -3.055  -3.055  -1.621  -3.244  -3.063  -19.1            -10.5            -8.1             1.4
H14   -0.512  -4.569  -2.225  -0.663  -4.487  -2.244  -36.4            67.8             -27.6            5.8
H15   -1.340  -0.699  -2.739  -1.387  -0.828  -2.658  -17.2            -11.7            -29.6            0.0
H16   -0.464  1.325   -1.952  -0.445  1.203   -1.825  4.0              -71.5            51.3             7.7
H17   1.251   -0.622  -0.043  1.175   -0.618  0.031   9.0              -5.0             -1.9             -0.4
H18   2.745   0.966   -0.065  2.845   1.077   -0.007  -18.5            48.5             -12.5            1.4
H19   1.809   0.168   2.156   1.749   0.116   2.355   18.2             -30.6            35.4             3.8
H20   1.726   1.788   1.853   1.785   1.857   2.040   -2.1             3.7              31.4             3.0
H21   0.601   1.265   3.290   0.651   1.199   3.213   30.7             -23.4            -39.9            3.1
H22   -1.643  -0.407  0.951   -1.676  -0.443  0.872   -82.9            3.7              -84.5            4.6
H23   -1.455  0.054   2.596   -1.402  0.047   2.548   41.5             -10.0            -62.2            2.6
H24   -0.560  -1.202  1.710   -0.386  -1.199  1.812   32.8             -37.6            10.7             3.3
H25   -1.506  1.978   0.347   -1.520  2.013   0.279   -69.0            -19.0            -63.6            2.3
H26   -0.308  2.814   0.852   -0.040  2.924   0.592   200.1            341.5            -57.1            53.0
H27   -1.195  2.375   2.015   -1.101  2.471   1.930   20.4             -31.1            -52.9            1.7

Sum of the work: 222.0 kcal/mol. Energy above the relaxed shape: 241.1 kcal/mol